Electron affinities of radicals, calculated (isolated molecules, 298.15 K, machine-learned potential, ±0.4 kcal/mol)

| radical | anion | electron affinity (kcal/mol) |
| --- | --- | --- |
| CC(C)(Cl)C[S] | CC(C)(Cl)C[S-] | 55.6 |